# Reaction enthalpies from bond strengths, calculated (isolated molecules, 298.15 K, bond dissociation enthalpies in kcal/mol, ±0.5 kcal/mol)

CC(=O)Cc1ccno1 + chloromethane, CCl -> 2-butanone, CCC(C)=O + Clc1ccno1; broken C-C in CC(=O)Cc1ccno1 104.7, C-Cl in chloromethane, CCl 83.6; formed C-C in 2-butanone, CCC(C)=O 84.6, C-Cl in Clc1ccno1 99.3; ΔH 188.3 - 183.9 = 4.4 kcal/mol

CC(=O)Cc1ccon1 + hydrogen sulfide, S -> CC(=O)CS + c1cnoc1; broken C-C in CC(=O)Cc1ccon1 103.0, S-H in hydrogen sulfide, S 90.9; formed C-S in CC(=O)CS 68.3, C-H in c1cnoc1 117.2; ΔH 193.9 - 185.5 = 8.4 kcal/mol